Distorted molecules: calculated positions (Å) and forces (kJ/mol/Å, ±0.9); atoms in the order of the SMILES, hydrogens last

## CS(=O)(=O)[C@@H]1C=CCC[C@@H]1OC(F)(F)F

Energy above the relaxed shape: 14.6 kJ/mol

atom x y z Fx Fy Fz
C1 1.068 1.214 -2.210 -0.4 3.2 1.8
S2 1.909 -0.084 -1.363 1.7 -5.0 0.0
O3 2.317 -1.039 -2.355 -1.1 3.3 2.6
O4 2.874 0.489 -0.470 -0.1 0.1 -0.9
C5 0.694 -0.939 -0.346 0.9 -1.0 -2.0
C6 -0.515 -1.353 -1.134 -1.1 0.3 0.8
C7 -1.739 -1.367 -0.601 1.1 -0.3 -1.2
C8 -2.022 -1.003 0.825 1.8 -3.4 -3.1
C9 -0.748 -0.979 1.665 57.4 -141.3 -310.8
C10 0.354 -0.217 0.947 3.6 -1.2 -5.4
O11 -0.104 1.106 0.575 -0.6 -1.2 0.0
C12 0.000 2.071 1.498 0.8 2.0 -1.4
F13 1.223 2.172 2.014 0.9 -0.4 0.9
F14 -0.839 1.894 2.528 -0.9 -3.0 1.2
F15 -0.307 3.220 0.917 -0.7 0.6 -0.4
H16 0.231 0.796 -2.762 -0.9 -0.4 -0.3
H17 0.742 1.967 -1.502 0.7 -1.5 -1.5
H18 1.810 1.613 -2.897 0.3 0.2 -0.8
H19 1.287 -1.823 -0.083 -0.5 0.8 -0.4
H20 -0.348 -1.670 -2.155 -0.3 0.4 1.2
H21 -2.574 -1.668 -1.219 -1.0 -0.1 -1.3
H22 -2.512 -0.027 0.861 0.1 0.1 0.5
H23 -2.729 -1.716 1.251 1.2 0.9 -0.7
H24 -0.921 -0.582 2.566 -63.1 147.7 326.9
H25 -0.388 -1.999 1.820 0.5 -0.3 -5.7
H26 1.253 -0.111 1.551 -0.8 -0.3 -0.2

## CC(C)(C)[C@@H]1CC[C@@H]1C=O

Energy above the relaxed shape: 410.7 kJ/mol

atom x y z Fx Fy Fz
C1 1.598 -1.877 -0.524 -295.8 422.3 -104.0
C2 0.850 -0.254 -0.550 -298.4 -615.0 -142.8
C3 0.042 -0.076 -1.916 83.8 -667.0 160.6
C4 1.875 0.642 -0.557 656.5 476.1 39.0
C5 0.027 -0.181 0.719 172.1 91.2 -69.3
C6 -1.213 -0.907 0.923 -409.3 -533.8 -235.0
C7 -1.696 0.138 1.815 -571.9 316.6 -434.0
C8 -0.798 1.074 1.168 459.0 283.3 -183.2
C9 -1.204 1.884 -0.042 -453.7 -449.0 187.8
O10 -1.034 3.018 -0.183 192.0 454.2 -87.6
H11 2.106 -1.864 0.371 149.5 -28.3 155.6
H12 2.116 -1.844 -1.439 101.5 -45.4 -72.4
H13 0.781 -2.529 -0.524 -90.5 -124.6 -5.9
H14 0.762 -0.360 -2.734 -102.6 49.2 59.6
H15 -0.886 -0.823 -1.874 194.1 141.9 -46.5
H16 -0.323 0.839 -1.953 -136.5 414.1 -70.0
H17 1.408 1.682 -0.594 108.5 -79.0 1.4
H18 2.535 0.577 0.444 -124.2 29.3 -199.8
H19 2.699 0.554 -1.477 -220.3 17.7 215.2
H20 0.701 -0.399 1.549 9.5 -9.2 7.8
H21 -1.215 -1.959 1.287 43.3 59.0 16.9
H22 -1.990 -1.111 -0.019 212.7 115.8 180.9
H23 -1.523 0.096 2.747 171.1 -92.9 656.7
H24 -2.754 0.628 1.811 101.6 -158.3 -36.3
H25 -0.207 1.837 1.684 -15.5 -34.8 71.6
H26 -2.098 1.431 -0.553 63.3 -33.7 -66.1